**Reaction enthalpies from bond strengths (calculated, isolated molecules, 298.15 K, bond dissociation enthalpies in kJ/mol, ±2 kJ/mol)**

NC(=O)c1coc(-c2ccccc2)n1 + ammonia (N) -> aniline (Nc1ccccc1) + NC(=O)c1cocn1: ΔH 52 kJ/mol
  broken: C-C in NC(=O)c1coc(-c2ccccc2)n1 538, N-H in ammonia (N) 449
  formed: C-N in aniline (Nc1ccccc1) 435, C-H in NC(=O)c1cocn1 500

NC(=O)c1coc(CO)n1 + hydrogen ([H][H]) -> NC(=O)c1cocn1 + methanol (CO): ΔH -14 kJ/mol
  broken: C-C in NC(=O)c1coc(CO)n1 453, H-H in hydrogen ([H][H]) 435
  formed: C-H in NC(=O)c1cocn1 500, C-H in methanol (CO) 402

NC(=O)c1coc(Cl)n1 + hydrogen sulfide (S) -> NS + O=Cc1coc(Cl)n1: ΔH 150 kJ/mol
  broken: N-C in NC(=O)c1coc(Cl)n1 435, S-H in hydrogen sulfide (S) 380
  formed: N-S in NS 279, C-H in O=Cc1coc(Cl)n1 386

NC(=O)c1coc([N+](=O)[O-])n1 + hydrogen chloride (Cl) -> NC(=O)Cl + O=[N+]([O-])c1ncco1: ΔH 37 kJ/mol
  broken: C-C in NC(=O)c1coc([N+](=O)[O-])n1 461, Cl-H in hydrogen chloride (Cl) 431
  formed: C-Cl in NC(=O)Cl 353, C-H in O=[N+]([O-])c1ncco1 502

NC(=O)c1nc(Br)co1 + methane (C) -> Cc1coc(C(N)=O)n1 + hydrogen bromide (Br): ΔH -40 kJ/mol
  broken: C-Br in NC(=O)c1nc(Br)co1 356, C-H in methane (C) 438
  formed: C-C in Cc1coc(C(N)=O)n1 469, Br-H in hydrogen bromide (Br) 365

NC(=O)c1nc(C(F)(F)F)co1 + methane (C) -> CC(F)(F)F + NC(=O)c1ncco1: ΔH -12 kJ/mol
  broken: C-C in NC(=O)c1nc(C(F)(F)F)co1 480, C-H in methane (C) 438
  formed: C-C in CC(F)(F)F 430, C-H in NC(=O)c1ncco1 500